**Bond lengths and angles, calculated (gas phase, atoms numbered as in the SMILES, hydrogens last)**

C=C(C)[C@@H]1CCOC1=O

| bond | length (Å) |
| --- | --- |
| C1=C2 | 1.334 |
| C2-C3 | 1.500 |
| C2-C4 | 1.501 |
| C4-C5 | 1.528 |
| C5-C6 | 1.522 |
| C6-O7 | 1.437 |
| O7-C8 | 1.356 |
| C8=O9 | 1.195 |
| C8-C4 | 1.526 |
| C1-H10 | 1.081 |
| C1-H11 | 1.081 |
| C3-H12 | 1.090 |
| C3-H13 | 1.091 |
| C3-H14 | 1.087 |
| C4-H15 | 1.094 |
| C5-H16 | 1.089 |
| C5-H17 | 1.087 |
| C6-H18 | 1.085 |
| C6-H19 | 1.091 |

| angle | value (degrees) |
| --- | --- |
| C1-C2-C3 | 122.4 |
| C1-C2-C4 | 120.3 |
| C3-C2-C4 | 117.3 |
| C2-C4-C5 | 117.0 |
| C2-C4-C8 | 113.5 |
| C5-C4-C8 | 101.9 |
| C4-C5-C6 | 101.5 |
| C5-C6-O7 | 105.2 |
| C6-O7-C8 | 110.2 |
| O7-C8-O9 | 122.4 |
| O7-C8-C4 | 109.4 |
| O9-C8-C4 | 128.2 |

C=C(C)[C@@H]1COC(=O)[C@H]1C(F)F

| bond | length (Å) |
| --- | --- |
| C1=C2 | 1.334 |
| C2-C3 | 1.501 |
| C2-C4 | 1.507 |
| C4-C5 | 1.538 |
| C5-O6 | 1.439 |
| O6-C7 | 1.346 |
| C7=O8 | 1.196 |
| C7-C9 | 1.522 |
| C9-C10 | 1.510 |
| C10-F11 | 1.362 |
| C10-F12 | 1.356 |
| C9-C4 | 1.532 |
| C1-H13 | 1.081 |
| C1-H14 | 1.081 |
| C3-H15 | 1.091 |
| C3-H16 | 1.087 |
| C3-H17 | 1.092 |
| C4-H18 | 1.088 |
| C5-H19 | 1.088 |
| C5-H20 | 1.086 |
| C9-H21 | 1.089 |
| C10-H22 | 1.088 |

| angle | value (degrees) |
| --- | --- |
| C1-C2-C3 | 122.2 |
| C1-C2-C4 | 120.4 |
| C3-C2-C4 | 117.4 |
| C2-C4-C5 | 112.7 |
| C2-C4-C9 | 112.1 |
| C5-C4-C9 | 101.7 |
| C4-C5-O6 | 106.8 |
| C5-O6-C7 | 111.0 |
| O6-C7-O8 | 123.4 |
| O6-C7-C9 | 109.8 |
| O8-C7-C9 | 126.8 |
| C7-C9-C10 | 109.0 |
| C7-C9-C4 | 104.6 |
| C10-C9-C4 | 113.6 |

C=C(C)[C@@H]1COC(=O)[C@@H]1C1CCC1

| bond | length (Å) |
| --- | --- |
| C1=C2 | 1.335 |
| C2-C3 | 1.503 |
| C2-C4 | 1.509 |
| C4-C5 | 1.533 |
| C5-O6 | 1.438 |
| O6-C7 | 1.358 |
| C7=O8 | 1.196 |
| C7-C9 | 1.517 |
| C9-C10 | 1.509 |
| C10-C11 | 1.545 |
| C11-C12 | 1.545 |
| C12-C13 | 1.545 |
| C9-C4 | 1.538 |
| C13-C10 | 1.545 |
| C1-H14 | 1.081 |
| C1-H15 | 1.082 |
| C3-H16 | 1.088 |
| C3-H17 | 1.091 |
| C3-H18 | 1.091 |
| C4-H19 | 1.089 |
| C5-H20 | 1.087 |
| C5-H21 | 1.091 |
| C9-H22 | 1.097 |
| C10-H23 | 1.091 |
| C11-H24 | 1.088 |
| C11-H25 | 1.092 |
| C12-H26 | 1.089 |
| C12-H27 | 1.087 |
| C13-H28 | 1.091 |
| C13-H29 | 1.086 |

| angle | value (degrees) |
| --- | --- |
| C1-C2-C3 | 121.6 |
| C1-C2-C4 | 120.0 |
| C3-C2-C4 | 118.4 |
| C2-C4-C5 | 112.8 |
| C2-C4-C9 | 113.9 |
| C5-C4-C9 | 99.9 |
| C4-C5-O6 | 106.1 |
| C5-O6-C7 | 110.0 |
| O6-C7-O8 | 122.3 |
| O6-C7-C9 | 109.2 |
| O8-C7-C9 | 128.5 |
| C7-C9-C10 | 114.5 |
| C7-C9-C4 | 102.7 |
| C10-C9-C4 | 117.9 |

C=C(C)[C@@H]1COC(=O)[C@H]1C1CCC1

| bond | length (Å) |
| --- | --- |
| C1=C2 | 1.336 |
| C2-C3 | 1.502 |
| C2-C4 | 1.503 |
| C4-C5 | 1.527 |
| C5-O6 | 1.435 |
| O6-C7 | 1.358 |
| C7=O8 | 1.197 |
| C7-C9 | 1.521 |
| C9-C10 | 1.514 |
| C10-C11 | 1.545 |
| C11-C12 | 1.545 |
| C12-C13 | 1.545 |
| C9-C4 | 1.530 |
| C13-C10 | 1.547 |
| C1-H14 | 1.081 |
| C1-H15 | 1.082 |
| C3-H16 | 1.091 |
| C3-H17 | 1.091 |
| C3-H18 | 1.087 |
| C4-H19 | 1.094 |
| C5-H20 | 1.086 |
| C5-H21 | 1.091 |
| C9-H22 | 1.096 |
| C10-H23 | 1.093 |
| C11-H24 | 1.088 |
| C11-H25 | 1.087 |
| C12-H26 | 1.089 |
| C12-H27 | 1.087 |
| C13-H28 | 1.090 |
| C13-H29 | 1.088 |

| angle | value (degrees) |
| --- | --- |
| C1-C2-C3 | 121.5 |
| C1-C2-C4 | 120.2 |
| C3-C2-C4 | 118.2 |
| C2-C4-C5 | 114.6 |
| C2-C4-C9 | 116.3 |
| C5-C4-C9 | 101.3 |
| C4-C5-O6 | 105.3 |
| C5-O6-C7 | 110.3 |
| O6-C7-O8 | 121.7 |
| O6-C7-C9 | 109.5 |
| O8-C7-C9 | 128.8 |
| C7-C9-C10 | 115.5 |
| C7-C9-C4 | 102.2 |
| C10-C9-C4 | 113.9 |